Proton affinities, computed (isolated molecules, 298.15 K, ±3 kJ/mol):

CC(=O)ON=Cc1ccnnc1CC(C)C:

ion formed,atom,proton affinity (kJ/mol)
CC(=O)ON=Cc1ccn[nH+]c1CC(C)C,N,951.6
CC(=O)ON=Cc1cc[nH+]nc1CC(C)C,N,946.0
CC(=O)O[NH+]=Cc1ccnnc1CC(C)C,N,860.2
CC(=[OH+])ON=Cc1ccnnc1CC(C)C,O,845.2
CC(=O)[OH+]N=Cc1ccnnc1CC(C)C,O,734.8

CN(C)c1ccc(Cc2ccccc2)s1:

ion formed,atom,proton affinity (kJ/mol)
C[NH+](C)c1ccc(Cc2ccccc2)s1,N,934.4